## Calculated vibrations of OC/C=C\C=C/C1CCC1, C9H14O (gas phase, harmonic)

Harmonic vibrations (cm^-1): 25, 43, 49, 98, 181, 200, 220, 273, 325, 370, 437, 490, 558, 624, 681, 750, 789, 792, 820, 912, 938, 940, 949, 972, 988, 1004, 1014, 1038, 1058, 1106, 1108, 1179, 1205, 1215, 1239, 1254, 1257, 1271, 1273, 1282, 1296, 1339, 1362, 1399, 1424, 1480, 1482, 1492, 1517, 1519, 1647, 1700, 3053, 3056, 3059, 3070, 3084, 3099, 3118, 3120, 3131, 3136, 3158, 3176, 3184, 3834
Zero-point energy: 132.8 kcal/mol
Entropy at 298.15 K (vibrations below 60 cm^-1 counted as 60): 433.4 J/(mol K)
Rotational constants (GHz): 4.688, 0.417, 0.415